Conformers, computed (gas phase, atoms numbered as in the SMILES, hydrogens last, machine-learned potential, ±0.4 kJ/mol)

COC(=O)[C@@H]1CCC[C@@H]2C[C@@H](C(F)F)CCC[C@H]21

| conformer | shape | relative energy (kJ/mol) |
| --- | --- | --- |
| 1 | C1-O2-C3-O4 0°; O2-C3-C5-C6 -108°; C10-C11-C12-F13 -61°; C3 on C5 equatorial; C10 on C9 equatorial; C17 on C18 equatorial | 0.00 |
| 2 | C1-O2-C3-O4 0°; O2-C3-C5-C6 -118°; C10-C11-C12-F13 -174°; C3 on C5 equatorial; C10 on C9 equatorial; C17 on C18 equatorial | 1.16 |
| 3 | C1-O2-C3-O4 0°; O2-C3-C5-C6 69°; C10-C11-C12-F13 64°; C3 on C5 equatorial; C10 on C9 equatorial; C17 on C18 equatorial | 1.92 |
| 4 | C1-O2-C3-O4 0°; O2-C3-C5-C6 71°; C10-C11-C12-F13 -55°; C3 on C5 equatorial; C10 on C9 equatorial; C17 on C18 equatorial | 2.55 |
| 5 | C1-O2-C3-O4 -1°; O2-C3-C5-C6 -89°; C10-C11-C12-F13 64° | 6.36 |

COC(=O)[C@@H]1CCC[C@@H]2C[C@H](C(F)F)CCC[C@H]21

| conformer | shape | relative energy (kJ/mol) |
| --- | --- | --- |
| 1 | C1-O2-C3-O4 -1°; O2-C3-C5-C6 -101°; C10-C11-C12-F13 179°; C3 on C5 equatorial; C10 on C9 equatorial; C17 on C18 equatorial | 0.00 |
| 2 | C1-O2-C3-O4 0°; O2-C3-C5-C6 -116°; C10-C11-C12-F13 -63°; C3 on C5 equatorial; C10 on C9 equatorial; C17 on C18 equatorial | 1.05 |
| 3 | C1-O2-C3-O4 0°; O2-C3-C5-C6 73°; C10-C11-C12-F13 180°; C3 on C5 equatorial; C10 on C9 equatorial; C17 on C18 equatorial | 2.23 |
| 4 | C1-O2-C3-O4 1°; O2-C3-C5-C6 -117°; C10-C11-C12-F13 -63°; C3 on C5 equatorial; C10 on C9 equatorial; C17 on C18 equatorial | 3.08 |
| 5 | C1-O2-C3-O4 -1°; O2-C3-C5-C6 -96°; C10-C11-C12-F13 -64°; C3 on C5 equatorial; C10 on C9 equatorial; C17 on C18 equatorial | 3.11 |